# Calculated bonds broken and formed (isolated molecules, 298.15 K, bond dissociation enthalpies in kJ/mol, ±2 kJ/mol)

CSC(N)C(=O)NCN + water (O) -> methanol (CO) + NCNC(=O)C(N)S
Broken: C-S in CSC(N)C(=O)NCN 319.4, O-H in water (O) 496.4
Formed: C-O in methanol (CO) 384.1, S-H in NCNC(=O)C(N)S 373.0
ΔH = 815.8 - 757.1 = 58.7 kJ/mol